# Bond strengths, calculated (gas phase, 298.15 K, ±2 kJ/mol)

## C[Si](C)(C)C1C=CC([N+](=O)[O-])C=C1

bond: radicals formed | bond dissociation enthalpy (kJ/mol)
C-N: C[Si](C)(C)C1C=C[CH]C=C1 + O=[N+][O-] | 153.1
C-Si: C[Si](C)C + O=[N+]([O-])C1C=C[CH]C=C1 | 287.8
C-H: C[Si](C)(C)C1C=C[C]([N+](=O)[O-])C=C1 + [H] | 294.3
C-H: C[Si](C)(C)[C]1C=CC([N+](=O)[O-])C=C1 + [H] | 327.2
C-Si: [CH3] + C[Si](C)C1C=CC([N+](=O)[O-])C=C1 | 388.9
C-H: [CH2][Si](C)(C)C1C=CC([N+](=O)[O-])C=C1 + [H] | 421.6
C-H: C[Si](C)(C)C1[C]=CC([N+](=O)[O-])C=C1 + [H] | 456.6
C-H: C[Si](C)(C)C1C=[C]C([N+](=O)[O-])C=C1 + [H] | 465.5

## C#Cc1cccc(NCC(C)C)c1

C-N: C#Cc1cccc([NH])c1 + [CH2]C(C)C | 311.5
C-C: C#Cc1cccc(N[CH2])c1 + C[CH]C | 333.4
N-H: C#Cc1cccc([N]CC(C)C)c1 + [H] | 370.1
C-C: C#Cc1cccc(NC[CH]C)c1 + [CH3] | 372.0
C-H: C#Cc1cccc(N[CH]C(C)C)c1 + [H] | 382.9
C-H: C#Cc1cccc(NC[C](C)C)c1 + [H] | 406.2
C-N: C#Cc1c[c]ccc1 + CC(C)C[NH] | 421.4
C-H: C#Cc1cccc(NCC([CH2])C)c1 + [H] | 426.1
C-H: C#Cc1c[c]cc(NCC(C)C)c1 + [H] | 471.0
C-H: C#Cc1cc[c]c(NCC(C)C)c1 + [H] | 471.5
C-H: C#Cc1[c]c(NCC(C)C)ccc1 + [H] | 475.2
C-H: C#Cc1[c]ccc(NCC(C)C)c1 + [H] | 481.0
C-H: [C]#Cc1cccc(NCC(C)C)c1 + [H] | 543.0
C-C: [C]#C + CC(C)CNc1c[c]ccc1 | 584.3

## C=CCC#CCC=O

C-C: [CH2]C#CCC=C + [CH]=O | 297.5
C-H: C=C[CH]C#CCC=O + [H] | 330.2
C-H: C=CCC#C[CH]C=O + [H] | 343.4
C-C: [CH]=C + [CH2]C#CCC=O | 373.9
C-H: C=CCC#CC[C]=O + [H] | 374.8
C-H: C=[C]CC#CCC=O + [H] | 456.6
C-C: [CH2]C=C + [C]#CCC=O | 462.3
C-H: [CH]=CCC#CCC=O + [H] | 468.9
C-C: [C]#CCC=C + [CH2]C=O | 487.5

## CC(=O)c1c[nH]c(N)n1

N-H: CC(=O)C1=C[N]C(N)=N1 + [H] | 339.6
N-H: CC(=O)c1c[nH]c([NH])n1 + [H] | 356.2
C-C: [CH3] + Nc1nc([C]=O)c[nH]1 | 364.7
C-H: [CH2]C(=O)c1c[nH]c(N)n1 + [H] | 400.9
C-C: C[C]=O + Nc1n[c]c[nH]1 | 444.0
C-N: CC(=O)c1c[nH][c]n1 + [NH2] | 462.2
C-H: CC(=O)c1[c][nH]c(N)n1 + [H] | 508.7

## CC(=O)OCCCCCS

C-S: [CH2]CCCCOC(C)=O + [SH] | 316.6
C-C: [CH2]CCCOC(C)=O + [CH2]S | 351.7
S-H: CC(=O)OCCCCC[S] + [H] | 367.4
C-C: [CH2]CCOC(C)=O + [CH2]CS | 373.7
C-O: CC([O])=O + [CH2]CCCCS | 377.2
C-C: [CH2]OC(C)=O + [CH2]CCCS | 377.6
C-C: [CH2]COC(C)=O + [CH2]CCS | 380.6
C-C: [CH3] + O=[C]OCCCCCS | 397.0
C-H: CC(=O)OCCCC[CH]S + [H] | 397.0
C-H: CC(=O)OCCC[CH]CS + [H] | 407.6
C-H: CC(=O)OCC[CH]CCS + [H] | 411.9
C-H: [CH2]C(=O)OCCCCCS + [H] | 413.1
C-H: CC(=O)O[CH]CCCCS + [H] | 414.1
C-H: CC(=O)OC[CH]CCCS + [H] | 415.8
C-O: C[C]=O + [O]CCCCCS | 421.6

## Cc1ccnc([N+](=O)[O-])c1

C-N: Cc1c[c]ncc1 + O=[N+][O-] | 279.2
C-H: [CH2]c1ccnc([N+](=O)[O-])c1 + [H] | 381.5
C-C: [CH3] + O=[N+]([O-])c1c[c]ccn1 | 439.4
C-H: Cc1c[c]nc([N+](=O)[O-])c1 + [H] | 455.3
C-H: Cc1[c]cnc([N+](=O)[O-])c1 + [H] | 477.9
C-H: Cc1[c]c([N+](=O)[O-])ncc1 + [H] | 481.6

## CCCC(O)SC

C-S: CCC[CH]O + C[S] | 299.4
C-S: CCCC(O)[S] + [CH3] | 312.4
C-C: [CH2]CC + CS[CH]O | 352.5
C-C: [CH2]C + [CH2]C(O)SC | 370.8
C-C: [CH3] + [CH2]CC(O)SC | 374.2
C-O: CCC[CH]SC + [OH] | 378.6
C-H: CCC[C](O)SC + [H] | 385.2
C-H: [CH2]SC(O)CCC + [H] | 395.8
C-H: CC[CH]C(O)SC + [H] | 411.6
C-H: C[CH]CC(O)SC + [H] | 413.2
C-H: [CH2]CCC(O)SC + [H] | 423.9
O-H: CCCC([O])SC + [H] | 430.4

## C#CCSCC=O

C-S: C#C[CH2] + O=CC[S] | 262.2
C-S: C#CC[S] + [CH2]C=O | 286.0
C-C: C#CCS[CH2] + [CH]=O | 321.7
C-H: C#C[CH]SCC=O + [H] | 351.2
C-H: C#CCS[CH]C=O + [H] | 351.4
C-H: C#CCSC[C]=O + [H] | 373.3
C-C: [C]#C + [CH2]SCC=O | 489.7
C-H: [C]#CCSCC=O + [H] | 558.8